Calculated geometry (isolated molecules, Å, at the energy minimum)

C/C=C/C=C/C=C/c1cccs1, C11H12S

24
C11H12S
C -2.2908 -4.8068 1.8128
H -2.7376 -5.5017 1.1003
C 1.0642 4.1335 -0.9905
H 3.9083 4.0315 -2.7690
H 0.2535 4.6686 -0.5189
S 2.5722 2.2374 -1.8007
H 1.2048 0.0275 -0.7529
H -3.0914 -4.2416 2.2865
H -0.4701 -4.3600 0.6425
C -0.5867 -0.3514 0.3961
H -1.4302 0.1250 0.8862
C -1.4282 -2.5612 1.0992
C -1.3191 -3.8977 1.1365
H 2.2231 5.8182 -1.8388
C 0.3610 0.5079 -0.2665
C 2.1248 4.7529 -1.7013
H -2.2722 -2.0844 1.5888
C 3.0166 3.8448 -2.1955
H -1.7976 -5.4092 2.5769
C 1.1629 2.7630 -0.9523
C -0.4786 -1.6957 0.4362
C 0.2461 1.8507 -0.3057
H -0.6004 2.3193 0.1851
H 0.3653 -2.1706 -0.0548

Rotational constants (GHz): 4.091, 0.218, 0.208

C/C=C/C=C\C=C/c1cccs1, C11H12S

24
C11H12S
C -3.3760 -0.2761 -1.7461
C 4.5761 1.1856 2.0758
S 4.2444 -0.3952 1.5180
H -3.5456 0.7097 -2.1682
H 1.3074 1.6738 1.6261
H -2.0308 -1.5017 -0.7194
C 1.6863 -1.0993 0.8066
C 2.5698 -0.0452 1.2819
C -4.4823 -1.2697 -1.8744
H -4.7268 -1.4483 -2.9224
C 3.4485 1.9577 2.0919
H -4.2104 -2.2204 -1.4193
C -2.1997 -0.5211 -1.1493
H 1.9770 -2.1088 1.0710
H 0.7393 1.1429 -0.4553
H -5.3920 -0.9068 -1.3939
C 0.5590 -0.9450 0.0785
H 5.5757 1.4620 2.3640
H -1.3752 1.4437 -1.4660
C -1.1486 0.4706 -1.0453
H 0.0021 -1.8457 -0.1450
C 0.0640 0.2976 -0.4730
C 2.3012 1.2549 1.6423
H 3.4365 2.9849 2.4215

Rotational constants (GHz): 3.168, 0.258, 0.243

C/C=C/C=C\C=C\c1cccs1, C11H12S

24
C11H12S
C -1.8336 0.4449 -3.4931
S 1.6288 1.2581 2.2537
C -1.2614 0.1415 -2.3181
C 2.4793 1.3242 3.7401
C -0.0138 -0.7245 0.3418
C -0.7602 -1.5657 -0.5628
H -1.2596 2.5071 -3.5042
H 0.3532 -2.2272 1.7614
H -0.8809 -2.5988 -0.2572
C 1.7896 -0.8804 3.6416
C -1.8042 1.7973 -4.1241
H 0.1341 0.3163 0.0771
H 2.9276 2.2479 4.0635
C 0.5032 -1.1851 1.4988
C -1.3112 -1.1842 -1.7370
H 1.6740 -1.9046 3.9636
H -2.8147 2.1790 -4.2767
H -1.3271 1.7609 -5.1044
H -2.3572 -0.3402 -4.0305
H -1.8454 -1.9325 -2.3110
C 1.2620 -0.4166 2.4601
C 2.4863 0.1150 4.3743
H -0.7379 0.9239 -1.7804
H 2.9693 -0.0562 5.3235

Rotational constants (GHz): 2.037, 0.285, 0.251

C[C@@H](O)CF, C3H7FO

12
C3H7FO
H 0.1132 -1.2113 1.2779
H -1.0255 -1.3554 -1.3178
H 1.3747 1.1753 -1.2953
F -1.8508 -1.0722 0.8727
C -0.2411 0.1330 -0.3602
C 1.1174 0.7927 -0.3108
C -0.6086 -0.4512 0.9801
O -0.1854 -0.8905 -1.3386
H -1.0047 0.8693 -0.6343
H -0.6872 0.3199 1.7454
H 1.1211 1.6206 0.3968
H 1.8769 0.0698 -0.0158

Rotational constants (GHz): 8.679, 3.603, 2.773

CP(C)Oc1nccc(F)n1, C6H8FN2OP

19
C6H8FN2OP
H -1.1587 -1.6842 -1.2383
C 0.3856 0.3277 0.8225
H 1.9013 0.4848 3.6574
N -0.7784 -0.2736 1.0935
P -0.6534 0.6591 -1.5662
C -0.9637 -0.5892 2.3501
H 1.3114 0.7015 -3.0173
C -0.6714 -1.1085 -2.0213
C 1.1176 0.2602 2.9464
H 0.3376 -1.4854 -2.1890
N 1.3564 0.6134 1.6830
C 0.3934 1.2798 -2.9222
H -0.2440 -0.6371 4.3843
C -0.0524 -0.3553 3.3631
O 0.6200 0.6657 -0.4421
H -0.1762 1.2122 -3.8497
H 0.6393 2.3251 -2.7474
F -2.1142 -1.1837 2.6333
H -1.2503 -1.2126 -2.9403

Rotational constants (GHz): 1.971, 0.605, 0.492

N#C[C@@H]1C[C@@H](F)C[C@H]2[C@@H](CNc3ccnnc3)CO[C@@H]2C1, C15H19FN4O

40
C15H19FN4O
H 1.4681 3.9254 0.3549
O 0.0555 -1.1485 1.8085
H -0.1180 -0.7156 -3.6069
H 1.6028 -0.3061 2.8419
C -1.5205 3.1869 1.7096
F -1.5765 -0.4277 -2.2821
N 0.0369 5.2792 0.8505
H -0.8826 -2.8654 -3.3380
C -0.6766 -2.7687 0.1631
C 1.4551 -0.8915 1.9355
H -1.4262 -3.0613 0.8979
C 1.8443 -0.1577 0.6579
H 1.8237 1.7979 -0.2263
H -0.2641 0.9313 1.6293
H 0.3470 0.7551 -1.5340
H 0.1855 -3.4264 0.2973
H 1.5539 -1.8626 -0.5640
N -1.7543 -5.5195 -1.5749
C 0.4750 4.0268 0.7690
C -1.5572 -4.3891 -1.4305
C -0.4150 -2.4810 -2.4321
C -1.2680 -2.9635 -1.2415
C -1.9105 4.5134 1.7663
N 0.1894 1.6202 1.0467
H 0.5863 -2.9140 -2.3858
H -1.0869 -0.6607 0.1846
H 1.6490 -0.1804 -2.2577
H 2.9078 -0.2838 0.4501
H -2.1732 2.3985 2.0596
C 1.0002 -0.9400 -0.3634
C -0.2656 2.9062 1.1813
C 0.7186 -0.2583 -1.6910
C -0.2592 -1.3341 0.4204
H 2.0062 -1.8316 2.0301
H -2.8770 4.7865 2.1666
C 1.5754 1.3397 0.7333
H -2.2215 -2.4359 -1.2914
N -1.1659 5.5415 1.3503
C -0.3132 -0.9639 -2.5639
H 2.2512 1.7787 1.4786

Rotational constants (GHz): 0.632, 0.156, 0.148